## Bond dissociation enthalpies of NCC(=O)CC(F)(F)F (computed, isolated molecules, 298.15 K, machine-learned potential, ±2 kJ/mol)

{"bond": "C-F", "radicals_formed": "NCC(=O)C[C](F)F + [F]", "bond_dissociation_enthalpy_kj_per_mol": 528}
{"bond": "N-H", "radicals_formed": "[NH]CC(=O)CC(F)(F)F + [H]", "bond_dissociation_enthalpy_kj_per_mol": 422}
{"bond": "C-H", "radicals_formed": "NCC(=O)[CH]C(F)(F)F + [H]", "bond_dissociation_enthalpy_kj_per_mol": 410}
{"bond": "C-C", "radicals_formed": "[CH2]C(=O)CN + F[C](F)F", "bond_dissociation_enthalpy_kj_per_mol": 384}
{"bond": "C-C", "radicals_formed": "NC[C]=O + [CH2]C(F)(F)F", "bond_dissociation_enthalpy_kj_per_mol": 346}
{"bond": "C-N", "radicals_formed": "[NH2] + [CH2]C(=O)CC(F)(F)F", "bond_dissociation_enthalpy_kj_per_mol": 334}
{"bond": "C-C", "radicals_formed": "[CH2]N + O=[C]CC(F)(F)F", "bond_dissociation_enthalpy_kj_per_mol": 325}
{"bond": "C-H", "radicals_formed": "N[CH]C(=O)CC(F)(F)F + [H]", "bond_dissociation_enthalpy_kj_per_mol": 312}